Calculated positions (Å) and forces (eV/Å, ±0.009), distorted molecules. Atoms in the order of the SMILES, hydrogens last

CC(C)(C)C1CCN([N+](=O)[O-])CC1

Energy above the relaxed shape: 0.37 eV

atom x y z Fx Fy Fz
C1 2.09 0.61 1.60 -0.01 0.01 0.00
C2 0.59 0.70 1.35 -0.06 -0.07 -0.12
C3 -0.13 0.43 2.67 -0.01 -0.01 0.00
C4 0.25 2.12 0.89 -1.74 -3.95 -4.23
C5 0.18 -0.37 0.31 -0.01 -0.01 -0.01
C6 -1.33 -0.42 0.04 0.03 0.01 0.00
C7 -1.69 -1.52 -0.95 0.01 -0.01 0.00
N8 -0.94 -1.37 -2.20 -0.02 -0.01 0.02
N9 -1.42 -0.36 -3.02 0.04 0.03 -0.03
O10 -0.64 0.11 -3.84 -0.03 -0.02 0.03
O11 -2.59 -0.04 -2.91 -0.01 0.00 -0.01
C12 0.51 -1.35 -2.00 0.02 0.00 -0.03
C13 0.92 -0.24 -1.03 -0.02 0.02 0.03
H14 2.67 0.91 0.73 0.01 0.00 -0.01
H15 2.37 1.28 2.42 0.01 0.01 0.01
H16 2.39 -0.40 1.88 0.00 0.00 0.00
H17 0.24 1.10 3.44 0.00 0.00 0.01
H18 -1.20 0.58 2.60 0.01 0.01 0.00
H19 0.05 -0.60 3.01 0.00 0.01 0.00
H20 0.76 2.38 -0.04 -0.03 -0.06 -0.08
H21 -0.82 2.25 0.73 -0.02 -0.07 -0.08
H22 0.52 2.75 1.56 1.83 4.15 4.46
H23 0.46 -1.34 0.74 0.00 -0.02 0.01
H24 -1.88 -0.61 0.96 -0.01 -0.01 0.00
H25 -1.69 0.53 -0.36 0.00 0.00 0.00
H26 -1.39 -2.50 -0.56 -0.01 0.01 0.00
H27 -2.74 -1.55 -1.18 0.00 0.00 0.00
H28 0.99 -1.25 -2.96 0.00 0.00 0.01
H29 0.75 -2.33 -1.59 0.00 0.00 0.00
H30 1.99 -0.30 -0.89 0.01 0.00 0.00
H31 0.70 0.72 -1.50 0.00 -0.01 0.00

O=C(O)C/C=N\OC(=O)CC1CCC1

Energy above the relaxed shape: 0.54 eV

atom x y z Fx Fy Fz
O1 3.52 3.84 -2.32 0.02 0.80 -0.18
C2 3.89 2.70 -2.21 -2.68 0.48 1.00
O3 5.02 2.25 -2.60 2.89 -0.66 -1.12
C4 3.05 1.62 -1.60 0.51 -0.42 0.74
C5 1.75 2.09 -1.09 -1.72 0.18 1.04
N6 0.85 1.36 -0.50 0.86 1.30 -0.63
O7 1.29 0.06 -0.42 0.40 -0.76 0.12
C8 0.45 -0.80 0.26 -0.74 1.78 -0.86
O9 0.77 -1.93 0.31 0.71 -1.94 0.30
C10 -0.84 -0.24 0.77 0.04 0.27 0.15
C11 -1.70 -1.29 1.39 0.84 -1.44 2.04
C12 -2.43 -2.37 0.53 0.46 2.13 -0.41
C13 -3.62 -2.23 1.44 0.38 -1.54 3.04
C14 -3.06 -0.86 1.97 -0.91 -1.10 -1.76
H15 5.52 2.99 -3.00 -0.16 -0.24 0.13
H16 2.88 0.84 -2.30 -0.02 -0.52 -0.67
H17 3.65 1.11 -0.82 -0.32 0.31 -0.15
H18 1.44 3.14 -1.16 0.37 -0.43 -0.15
H19 -1.38 0.29 -0.01 0.03 0.01 -0.42
H20 -0.59 0.56 1.47 0.01 0.07 0.28
H21 -1.09 -1.84 2.22 -0.97 0.86 -1.31
H22 -1.92 -3.28 0.38 0.32 -1.01 -0.08
H23 -2.66 -1.90 -0.43 0.05 -0.19 -0.17
H24 -3.55 -3.02 2.31 -0.19 1.39 -1.57
H25 -4.60 -2.31 1.02 -0.53 0.18 -0.19
H26 -3.21 -0.63 3.00 0.22 0.18 0.86
H27 -3.51 -0.08 1.36 0.13 0.35 -0.03

C#C[C@H]1COC(=O)[C@@H]1CC

Energy above the relaxed shape: 1.44 eV

atom x y z Fx Fy Fz
C1 -3.13 0.00 0.92 -2.51 -0.33 1.31
C2 -2.13 0.18 0.29 1.51 -0.18 -0.15
C3 -0.84 0.33 -0.32 -0.60 0.02 -3.24
C4 -0.74 1.62 -1.13 -0.85 1.20 -0.34
O5 0.65 1.87 -1.20 0.00 1.80 -3.17
C6 1.36 1.15 -0.40 0.30 0.52 2.80
O7 2.54 1.24 -0.23 0.23 -0.28 -0.66
C8 0.39 0.47 0.49 1.58 -6.70 -1.88
C9 1.00 -0.99 0.93 -2.93 5.63 5.02
C10 1.33 -1.89 -0.05 0.56 -3.11 -4.18
H11 -4.07 -0.15 1.45 0.94 0.17 -0.53
H12 -0.72 -0.41 -1.15 -0.03 -0.23 0.98
H13 -1.19 2.45 -0.58 0.01 -0.11 -0.15
H14 -1.15 1.61 -2.16 0.31 -0.20 0.84
H15 0.08 0.98 1.29 -0.32 2.48 3.71
H16 1.83 -0.66 1.54 0.77 -0.14 0.07
H17 0.27 -1.31 1.72 0.39 -0.31 -0.85
H18 1.86 -2.72 0.38 0.23 -0.45 0.02
H19 2.01 -1.44 -0.79 -0.15 -0.18 0.06
H20 0.46 -2.33 -0.60 0.58 0.39 0.35

N#CCC1=C[C@H]1C=O

Energy above the relaxed shape: 0.15 eV

atom x y z Fx Fy Fz
N1 -0.65 0.70 -3.54 0.24 0.03 0.56
C2 -0.19 0.85 -2.48 -0.02 0.23 0.03
C3 0.40 1.05 -1.13 -1.20 -0.92 -0.99
C4 -0.30 0.18 -0.15 -0.02 -0.04 0.52
C5 -1.23 -0.65 0.21 2.54 1.54 0.68
C6 -0.25 -0.17 1.34 -0.46 -0.70 -1.30
C7 0.81 -1.11 1.81 -1.25 0.75 -1.02
O8 1.27 -1.06 2.91 0.72 -0.25 1.05
H9 0.27 2.09 -0.85 0.20 0.25 0.12
H10 1.43 0.78 -1.20 0.51 0.15 0.21
H11 -2.04 -1.24 0.01 -1.54 -1.09 -0.34
H12 -0.64 0.55 2.04 0.13 0.14 0.40
H13 1.12 -1.85 1.05 0.15 -0.10 0.07